## Isomers, calculated (isolated molecules, 298.15 K)

### C10H17N3O3 (±1.1 kJ/mol)

isomer	enthalpy above the lowest of these (kJ/mol)
C=C(C=O)[C@]1(NC(C)=O)CC[C@@H](N)NCO1	7.3
C=C(C=O)[C@]1(NC(C)=O)CC[C@H](N)NCO1	0.0

### C12H16OS (±1 kJ/mol)

isomer	enthalpy above the lowest of these (kJ/mol)
CS[C@H]1CO[C@@H](Cc2ccccc2)C1	2.3
CS[C@H]1CO[C@H](Cc2ccccc2)C1	0.0

### C12H14N2O2 (±1.1 kJ/mol)

isomer	enthalpy above the lowest of these (kJ/mol)
C=CCC/C(=N/C)c1ccc([N+](=O)[O-])cc1	1.1
C=CCC/C(=N\C)c1ccc([N+](=O)[O-])cc1	0.0

### C10H18FNO3 (±1 kJ/mol)

isomer	enthalpy above the lowest of these (kJ/mol)
NC[C@H]1CC[C@H](F)[C@H](O)[C@H](C(=O)O)CC1	9.0
NC[C@H]1CC[C@H](F)[C@H](O)[C@@H](C(=O)O)CC1	3.6
NC[C@H]1CC[C@H](F)[C@@H](O)[C@H](C(=O)O)CC1	6.5
NC[C@H]1CC[C@H](F)[C@@H](O)[C@@H](C(=O)O)CC1	0.0

### C11H16N6O3S (±1.3 kJ/mol)

isomer	enthalpy above the lowest of these (kJ/mol)
N[C@H](NS(=O)(=O)c1cncc2[nH]nnc12)[C@H]1CCCOC1	0.0
N[C@H](NS(=O)(=O)c1cncc2[nH]nnc12)[C@@H]1CCCOC1	1.9

### C6H4Br2 (±1.5 kJ/mol)

isomer	enthalpy above the lowest of these (kJ/mol)
Brc1cccc(Br)c1	0.0
Brc1ccc(Br)cc1	0.0

### C10H12BF3 (±3 kJ/mol)

isomer	enthalpy above the lowest of these (kJ/mol)
CB(C)Cc1ccc(C(F)(F)F)cc1	0.0
CCBCc1ccc(C(F)(F)F)cc1	60.6

### C10H13N (±2 kJ/mol)

isomer	enthalpy above the lowest of these (kJ/mol)
N#CCCC=C=CC1CCC1	0.0
C#CC[C@@H]1C=C[C@H](CN)C=C1	8.1
CC#C[C@H](C#N)CC1CCC1	10.8